Calculated positions (Å) and forces (eV/Å, ±0.009), a distorted molecule. Atoms in the order of the SMILES, hydrogens last

# O=CCC#CCC(=O)O

Energy above the relaxed shape: 1.742 eV

{"atoms": ["O", "C", "C", "C", "C", "C", "C", "O", "O", "H", "H", "H", "H", "H", "H"],
 "positions": [[-1.838, 1.011, 0.838], [-1.139, 1.492, 1.693], [0.354, 1.252, 1.799], [0.807, 0.369, 0.739], [1.002, -0.367, -0.195], [1.048, -1.239, -1.359], [-0.309, -1.433, -2.044], [-0.401, -2.13, -3.015], [-1.435, -0.963, -1.765], [-1.563, 2.151, 2.465], [0.559, 0.841, 2.791], [0.851, 2.224, 1.764], [1.728, -0.852, -2.116], [1.407, -2.232, -1.092], [-1.142, -0.284, -0.741]],
 "forces": [[-0.052, -0.038, -0.069], [0.036, -0.005, 0.008], [0.027, 0.011, -0.007], [-0.063, 0.07, 0.074], [-0.123, -0.045, -0.101], [-0.298, 0.215, 0.225], [1.523, -2.305, -2.669], [2.264, -1.912, -1.865], [-1.232, 6.244, 8.129], [-0.004, -0.001, -0.001], [-0.005, -0.008, 0.009], [-0.001, -0.007, -0.004], [-0.079, 0.0, -0.026], [-0.076, 0.003, -0.029], [-1.916, -2.225, -3.673]]}